Conformers (computed, gas phase, atoms numbered as in the SMILES, hydrogens last, ±0.4 kJ/mol)

CC(=O)NCC(=O)O/N=C/CF

conformer: shape, energy above the lowest (kJ/mol)
1: C1-C2-N4-C5 180°; C2-N4-C5-C6 -179°; N4-C5-C6-O7 0°; C5-C6-O8-N9 1°; C6-O8-N9-C10 179°, 0.0
2: C1-C2-N4-C5 179°; C2-N4-C5-C6 180°; N4-C5-C6-O7 2°; C5-C6-O8-N9 -179°; C6-O8-N9-C10 -179°, 0.7
3: C1-C2-N4-C5 179°; C2-N4-C5-C6 -177°; N4-C5-C6-O7 1°; C5-C6-O8-N9 -180°; C6-O8-N9-C10 -177°, 1.7
4: C1-C2-N4-C5 -166°; C2-N4-C5-C6 85°; N4-C5-C6-O7 10°; C5-C6-O8-N9 -176°; C6-O8-N9-C10 -175°, 3.8
5: C1-C2-N4-C5 -166°; C2-N4-C5-C6 94°; N4-C5-C6-O7 5°; C5-C6-O8-N9 0°; C6-O8-N9-C10 180°, 4.1

CC(=O)NCC(=O)O/N=C\CF

1: C1-C2-N4-C5 179°; C2-N4-C5-C6 -176°; N4-C5-C6-O7 -1°; C5-C6-O8-N9 1°; C6-O8-N9-C10 -179°, 0.0
2: C1-C2-N4-C5 178°; C2-N4-C5-C6 -174°; N4-C5-C6-O7 -1°; C5-C6-O8-N9 178°; C6-O8-N9-C10 175°, 3.1
3: C1-C2-N4-C5 166°; C2-N4-C5-C6 -86°; N4-C5-C6-O7 -5°; C5-C6-O8-N9 0°; C6-O8-N9-C10 -177°, 3.6
4: C1-C2-N4-C5 180°; C2-N4-C5-C6 -179°; N4-C5-C6-O7 0°; C5-C6-O8-N9 -179°; C6-O8-N9-C10 -178°, 4.1

CC(=O)N[C@H]1CC[C@H](C#N)C1=O

1: C1-C2-N4-C5 -174°; C2-N4-C5-C6 -72°, 0.0
2: C1-C2-N4-C5 171°; C2-N4-C5-C6 76°, 2.9
3: C1-C2-N4-C5 -172°; C2-N4-C5-C6 -71°, 6.0
4: C1-C2-N4-C5 171°; C2-N4-C5-C6 75°, 13.5
5: C1-C2-N4-C5 -15°; C2-N4-C5-C6 162°, 23.9

CC#C/C=C/[C@H](O)c1ccco1

1: C4-C5-C6-O7 7°; C5-C6-O7-H19 -172°; C5-C6-C8-C9 15°, 0.0
2: C4-C5-C6-O7 132°; C5-C6-O7-H19 -66°; C5-C6-C8-C9 -108°, 1.7
3: C4-C5-C6-O7 -5°; C5-C6-O7-H19 -72°; C5-C6-C8-C9 -117°, 2.2
4: C4-C5-C6-O7 -129°; C5-C6-O7-H19 -165°; C5-C6-C8-C9 -11°, 2.3
5: C4-C5-C6-O7 7°; C5-C6-O7-H19 65°; C5-C6-C8-C9 124°, 7.0